A relaxed molecule, calculated positions (Å). Atoms in the order of the SMILES, hydrogens last

| atom | x (Å) | y (Å) | z (Å) |
| --- | --- | --- | --- |
| F1 | -0.704 | 0.910 | -3.171 |
| C2 | -0.746 | -0.221 | -2.409 |
| F3 | -2.068 | -0.437 | -2.135 |
| C4 | 0.024 | -0.035 | -1.160 |
| C5 | 1.041 | -0.804 | -0.761 |
| C6 | 1.489 | -0.355 | 0.620 |
| C7 | 0.602 | -1.054 | 1.632 |
| C8 | -0.677 | -0.687 | 1.752 |
| C9 | -1.292 | 0.412 | 0.923 |
| C10 | -0.298 | 0.998 | -0.097 |
| C11 | 1.074 | 1.125 | 0.578 |
| H12 | -0.388 | -1.049 | -3.017 |
| H13 | 1.423 | -1.673 | -1.281 |
| H14 | 2.544 | -0.519 | 0.822 |
| H15 | 1.007 | -1.861 | 2.230 |
| H16 | -1.320 | -1.192 | 2.461 |
| H17 | -2.181 | 0.034 | 0.414 |
| H18 | -1.634 | 1.210 | 1.589 |
| H19 | -0.676 | 1.932 | -0.510 |
| H20 | 1.025 | 1.572 | 1.570 |
| H21 | 1.756 | 1.697 | -0.050 |

Bonds of each atom but hydrogen, with their lengths:
F1: C2 1.364
C2: F1 1.364, F3 1.367, C4 1.479, H12 1.088
F3: C2 1.367
C4: C2 1.479, C5 1.336, C10 1.517
C5: C4 1.336, C6 1.520, H13 1.082
C6: C5 1.520, C7 1.516, C11 1.538, H14 1.087
C7: C6 1.516, C8 1.336, H15 1.083
C8: C7 1.336, C9 1.508, H16 1.082
C9: C8 1.508, C10 1.540, H17 1.092, H18 1.094
C10: C4 1.517, C9 1.540, C11 1.534, H19 1.089
C11: C6 1.538, C10 1.534, H20 1.089, H21 1.089

Double bonds: C4=C5, C7=C8

SMILES: FC(F)C1=C[C@@H]2C=CC[C@H]1C2